Calculated reaction thermochemistry (gas phase, 298.15 K, from a machine-learned potential, ±0.03 eV)

reaction	ΔH (eV)	Gibbs energy of reaction (eV)
Oc1ccc(Cl)nc1 + O[N+](=O)[O-] (nitric acid) -> O=[N+]([O-])c1cc(Cl)ncc1O + O (water)	-1.269	-1.189